# Calculated conformers of FC(F)[C@H]1c2cn[nH]c2CC[C@H]1Cc1cnsn1 (gas phase, atoms numbered as in the SMILES, hydrogens last, ±0.4 kJ/mol)

{"conformer": "1", "shape": "F1-C2-C4-C5 56°; C11-C12-C13-C14 -175°; C12-C13-C14-C15 76°", "energy_above_the_lowest_kj_per_mol": 0.0}
{"conformer": "2", "shape": "F1-C2-C4-C5 -76°; C11-C12-C13-C14 -170°; C12-C13-C14-C15 -132°", "energy_above_the_lowest_kj_per_mol": 0.6}
{"conformer": "3", "shape": "F1-C2-C4-C5 -78°; C11-C12-C13-C14 -63°; C12-C13-C14-C15 123°", "energy_above_the_lowest_kj_per_mol": 1.6}
{"conformer": "4", "shape": "F1-C2-C4-C5 -179°; C11-C12-C13-C14 -154°; C12-C13-C14-C15 -126°", "energy_above_the_lowest_kj_per_mol": 4.0}
{"conformer": "5", "shape": "F1-C2-C4-C5 59°; C11-C12-C13-C14 -69°; C12-C13-C14-C15 -75°", "energy_above_the_lowest_kj_per_mol": 4.2}